**Conformers (computed, isolated molecules, atoms numbered as in the SMILES, hydrogens last, from a machine-learned potential, ±0.1 kcal/mol)**

S[C@H]1CC[C@@H](c2ccco2)C1:

conformer: shape | relative energy (kcal/mol)
1: H12-S1-C2-C3 -59°; C4-C5-C6-C7 -120° | 0.00
2: H12-S1-C2-C3 -178°; C4-C5-C6-C7 -117° | 0.16
3: H12-S1-C2-C3 64°; C4-C5-C6-C7 -126° | 0.28
4: H12-S1-C2-C3 176°; C4-C5-C6-C7 105° | 0.47
5: H12-S1-C2-C3 61°; C4-C5-C6-C7 112° | 0.55

C=CC/C=N/C(=O)CP(C)C:

1: C1-C2-C3-C4 -114°; C2-C3-C4-N5 -113°; C4-N5-C6-O7 51°; N5-C6-C8-P9 -94°; C6-C8-P9-C10 -58° | 0.00
2: C1-C2-C3-C4 117°; C2-C3-C4-N5 118°; C4-N5-C6-O7 51°; N5-C6-C8-P9 -95°; C6-C8-P9-C10 42° | 0.03
3: C1-C2-C3-C4 14°; C2-C3-C4-N5 -118°; C4-N5-C6-O7 -50°; N5-C6-C8-P9 95°; C6-C8-P9-C10 61° | 0.12
4: C1-C2-C3-C4 -117°; C2-C3-C4-N5 119°; C4-N5-C6-O7 -44°; N5-C6-C8-P9 -100°; C6-C8-P9-C10 42° | 0.80

C=CC/C=N\C(=O)CP(C)C:

1: C1-C2-C3-C4 -112°; C2-C3-C4-N5 -123°; C4-N5-C6-O7 -72°; N5-C6-C8-P9 -88°; C6-C8-P9-C10 -177° | 0.00
2: C1-C2-C3-C4 -112°; C2-C3-C4-N5 -107°; C4-N5-C6-O7 -77°; N5-C6-C8-P9 95°; C6-C8-P9-C10 59° | 0.54
3: C1-C2-C3-C4 116°; C2-C3-C4-N5 -103°; C4-N5-C6-O7 -80°; N5-C6-C8-P9 87°; C6-C8-P9-C10 -60° | 0.61
4: C1-C2-C3-C4 117°; C2-C3-C4-N5 -125°; C4-N5-C6-O7 -79°; N5-C6-C8-P9 -118°; C6-C8-P9-C10 178° | 0.65
5: C1-C2-C3-C4 96°; C2-C3-C4-N5 -117°; C4-N5-C6-O7 70°; N5-C6-C8-P9 88°; C6-C8-P9-C10 77° | 0.87

CN(C)[C@H]1CCNCC[C@H]1B(O)O:

1: C1-N2-C4-C5 -56°; C9-C10-B11-O12 -154°; C10-B11-O12-H31 -5°; C10-B11-O13-H32 -179° | 0.00
2: C1-N2-C4-C5 52°; C9-C10-B11-O12 -10°; C10-B11-O12-H31 2°; C10-B11-O13-H32 -3° | 0.50
3: C1-N2-C4-C5 68°; C9-C10-B11-O12 -97°; C10-B11-O12-H31 -5°; C10-B11-O13-H32 -178°; hydrogen bond N7-H···O13 2.21 Å | 1.21
4: C1-N2-C4-C5 173°; C9-C10-B11-O12 173°; C10-B11-O12-H31 -4°; C10-B11-O13-H32 3° | 1.83

NS(=O)(=O)CO[C@H]1N[C@H]2CCCN[C@H]2[C@@H]1Br:

1: H17-N1-S2-O3 -4°; N1-S2-C5-O6 -165°; S2-C5-O6-C7 -73°; C5-O6-C7-N8 81°; N8 on C9 axial; C15 on C14 equatorial; hydrogen bond N13-H···O6 2.25 Å | 0.00
2: H17-N1-S2-O3 -4°; N1-S2-C5-O6 -178°; S2-C5-O6-C7 -73°; C5-O6-C7-N8 101°; N8 on C9 equatorial; C15 on C14 axial | 2.52
3: H17-N1-S2-O3 -93°; N1-S2-C5-O6 33°; S2-C5-O6-C7 72°; C5-O6-C7-N8 -96°; N8 on C9 equatorial; C15 on C14 axial; hydrogen bond N1-H···N8 2.23 Å | 3.69
4: H17-N1-S2-O3 -172°; N1-S2-C5-O6 78°; S2-C5-O6-C7 -77°; C5-O6-C7-N8 86°; hydrogen bond N1-H···N8 2.03 Å | 3.75
5: H17-N1-S2-O3 -45°; N1-S2-C5-O6 46°; S2-C5-O6-C7 85°; C5-O6-C7-N8 84° | 3.98

NS(=O)(=O)CO[C@H]1N[C@H]2CCCN[C@@H]2[C@H]1Br:

1: H17-N1-S2-O3 -55°; N1-S2-C5-O6 -41°; S2-C5-O6-C7 -68°; C5-O6-C7-N8 97°; N8 on C9 equatorial; C15 on C14 equatorial; hydrogen bond N1-H···N8 2.21 Å | 0.00
2: H17-N1-S2-O3 135°; N1-S2-C5-O6 61°; S2-C5-O6-C7 75°; C5-O6-C7-N8 42°; N8 on C9 equatorial; C15 on C14 equatorial | 2.38
3: H17-N1-S2-O3 44°; N1-S2-C5-O6 -42°; S2-C5-O6-C7 -68°; C5-O6-C7-N8 98°; N8 on C9 equatorial; C15 on C14 equatorial; hydrogen bond N1-H···N8 2.24 Å | 2.65
4: H17-N1-S2-O3 -40°; N1-S2-C5-O6 75°; S2-C5-O6-C7 -73°; C5-O6-C7-N8 93°; N8 on C9 equatorial; C15 on C14 equatorial; hydrogen bond N1-H···N8 2.08 Å | 3.94
5: H17-N1-S2-O3 52°; N1-S2-C5-O6 52°; S2-C5-O6-C7 87°; C5-O6-C7-N8 93°; N8 on C9 equatorial; C15 on C14 equatorial | 4.84